Dissociation curves, computed (isolated molecules, molecules kept rigid in the shapes that they have in contact, zero with the same shapes far apart, ±0.1 kcal/mol):

Cc1cnco1 and CF, N···C:

distance (Å): interaction energy (kcal/mol)
3.09: -1.1
3.29: -2.9
3.49: -3.3
3.69: -3.1
3.89: -2.7
4.19: -2.1
4.49: -1.6
4.99: -1.0
5.49: -0.7
6.49: -0.3
7.49: -0.2
9.49: -0.1

CC=C=CN and ClC(Cl)Cl, C···Cl:

3.41: -2.3
3.61: -4.8
3.81: -5.3
4.01: -5.0
4.21: -4.4
4.51: -3.4
4.81: -2.5
5.31: -1.6
5.81: -1.0
6.81: -0.4
7.81: -0.2
9.81: -0.1